**Bond dissociation enthalpy by substituent, calculated (gas phase, 298.15 K, machine-learned potential, ±0.02 eV)**

| substituent | molecule | product | bond dissociation enthalpy (eV) |
| --- | --- | --- | --- |
| 4-fluorophenyl | Fc1ccc(-c2ccc(-c3ccccc3)s2)cc1 | Fc1ccc(-c2[c]cc(-c3ccccc3)s2)cc1 + [H] | 4.985 |
| acetyl | CC(=O)c1ccc(-c2ccccc2)s1 | CC(=O)c1[c]cc(-c2ccccc2)s1 + [H] | 4.990 |
| methyl | Cc1ccc(-c2ccccc2)s1 | Cc1[c]cc(-c2ccccc2)s1 + [H] | 4.997 |
| methoxymethyl | COCc1ccc(-c2ccccc2)s1 | COCc1[c]cc(-c2ccccc2)s1 + [H] | 5.000 |
| oxiranyl | c1ccc(-c2ccc(C3CO3)s2)cc1 | [c]1cc(-c2ccccc2)sc1C1CO1 + [H] | 5.004 |
| vinyl | C=Cc1ccc(-c2ccccc2)s1 | C=Cc1[c]cc(-c2ccccc2)s1 + [H] | 5.013 |
| mercapto | Sc1ccc(-c2ccccc2)s1 | Sc1[c]cc(-c2ccccc2)s1 + [H] | 5.036 |
| bromo | Brc1ccc(-c2ccccc2)s1 | Brc1[c]cc(-c2ccccc2)s1 + [H] | 5.049 |
| carboxy | O=C(O)c1ccc(-c2ccccc2)s1 | O=C(O)c1[c]cc(-c2ccccc2)s1 + [H] | 5.056 |
| trifluoromethyl | FC(F)(F)c1ccc(-c2ccccc2)s1 | FC(F)(F)c1[c]cc(-c2ccccc2)s1 + [H] | 5.067 |
| cyano | N#Cc1ccc(-c2ccccc2)s1 | N#Cc1[c]cc(-c2ccccc2)s1 + [H] | 5.071 |
| fluoro | Fc1ccc(-c2ccccc2)s1 | Fc1[c]cc(-c2ccccc2)s1 + [H] | 5.091 |